Enthalpies of isomers of C7H15NO, computed (gas phase, 298.15 K, ±1.7 kJ/mol)

| isomer | relative enthalpy (kJ/mol) |
| --- | --- |
| CCC(C)(C)CC(N)=O | 0.0 |
| CCCC(C)(C)C(N)=O | 0.7 |
| CC(=O)CC(C)(C)CN | 67.3 |
| CC(=O)C(C)(C)CCN | 70.5 |
| CN(C)CC(C)(C)C=O | 147.5 |
| CN(C)C(C)(C)CC=O | 152.9 |